**Calculated reaction thermochemistry (isolated molecules, 298.15 K, ±0.4 to 0.9 kcal/mol)**

reaction: reaction enthalpy (kcal/mol)
- FC(F)C1CCC1 (difluoromethylcyclobutane) + [H][H] (hydrogen) → CCCCC(F)F: -34.5
- FC(F)C1CCC1 (difluoromethylcyclobutane) + ClCl (chlorine) → FC(F)(Cl)C1CCC1 + Cl (hydrogen chloride): -31.3
- FC(F)C1CCC1 (difluoromethylcyclobutane) + C (methane) → CC1CCC1 (methylcyclobutane) + FCF: 9.2
- FC(F)C1CCC1 (difluoromethylcyclobutane) + ClCl (chlorine) → FC(F)C1(Cl)CCC1 + Cl (hydrogen chloride): -30.4
- FC(F)C1CCC1Oc1ccccc1 + [H][H] (hydrogen) → FC(F)CCCCOc1ccccc1: -29.9
- FC(F)C1CCC1Oc1ccccc1 + ClCl (chlorine) → FC(F)C1C(Cl)CC1Oc1ccccc1 + Cl (hydrogen chloride): -29.4
- FC(F)C1CCC1Oc1ccccc1 + C (methane) → CC1CCC1Oc1ccccc1 + FCF: 8.5
- FC(F)C1CCC1Oc1ccccc1 + ClCl (chlorine) → FC(F)C1CCC1Oc1ccc(Cl)cc1 + Cl (hydrogen chloride): -28.9
- FC1CCC1 (fluorocyclobutane) + [H][H] (hydrogen) → CCCCF: -31.5
- FC1CCC1 (fluorocyclobutane) + [H][H] (hydrogen) → CCC(C)F: -36.5
- FC1CCC1 (fluorocyclobutane) + ClCl (chlorine) → FC1CC(Cl)C1 + Cl (hydrogen chloride): -30.3
- FC1CCC1 (fluorocyclobutane) + ClCl (chlorine) → FC1CCC1Cl + Cl (hydrogen chloride): -30.8
- FC1CCC1c1ccccc1 + [H][H] (hydrogen) → CCC(F)Cc1ccccc1: -33.8
- FC1CCC1c1ccccc1 + ClCl (chlorine) → FC1CCC1c1cccc(Cl)c1 + Cl (hydrogen chloride): -29.6
- FC1CCC1c1ccccc1 + ClCl (chlorine) → FC1(Cl)CCC1c1ccccc1 + Cl (hydrogen chloride): -31.8
- FC1CCC1c1ccccc1 + ClCl (chlorine) → FC1CC(Cl)C1c1ccccc1 + Cl (hydrogen chloride): -30.6
- FC1CCC1c1ccncc1 + [H][H] (hydrogen) → FCCCCc1ccncc1: -29.6
- FC1CCC1c1ccncc1 + ClCl (chlorine) → FC1CCC1c1ccncc1Cl + Cl (hydrogen chloride): -28.8
- FC1CCC1c1ccncc1 + ClCl (chlorine) → FC1CCC1c1ccnc(Cl)c1 + Cl (hydrogen chloride): -31.0
- FC1CCC1c1ccncc1 + ClCl (chlorine) → FC1CC(Cl)C1c1ccncc1 + Cl (hydrogen chloride): -30.2
- FCC1CCC1C1CC1 + ClCl (chlorine) → FC(Cl)C1CCC1C1CC1 + Cl (hydrogen chloride): -32.1
- FCC1CCC1C1CC1 + C (methane) → CC1CCC1C1CC1 + CF (fluoromethane): 6.3
- FCC1CCC1C1CC1 + [H][H] (hydrogen) → CC(C)C1CCC1CF: -37.8
- FCC1CCC1C1CC1 + [H][H] (hydrogen) → CCC(CF)CC1CC1: -31.8
- FCC1CCC1CCl + O (water) → OCC1CCC1CF + Cl (hydrogen chloride): 5.7
- FCC1CCC1CCl + C (methane) → CC1CCC1CCl + CF (fluoromethane): 6.3
- FCC1CCC1CCl → C=C1CCC1CF + Cl (hydrogen chloride): 16.5
- FCC1CCC1CCl + [H][H] (hydrogen) → FCCCCCCCl: -30.2
- Fc1ccc(C2CCC2C2CC2)cc1 + [H][H] (hydrogen) → Fc1ccc(CCCCC2CC2)cc1: -30.7
- Fc1ccc(C2CCC2C2CC2)cc1 + O[N+](=O)[O-] (nitric acid) → O=[N+]([O-])c1cc(C2CCC2C2CC2)ccc1F + O (water): -23.3
- Fc1ccc(C2CCC2C2CC2)cc1 + [H][H] (hydrogen) → CCCC1CCC1c1ccc(F)cc1: -36.1
- Fc1ccc(C2CCC2C2CC2)cc1 + ClCl (chlorine) → Fc1ccc(C2CCC2C2CC2)cc1Cl + Cl (hydrogen chloride): -27.1